Molecules in contact (calculated, gas phase, best geometry found, against the relaxed molecules far apart, machine-learned potential, ±0.1 kcal/mol)

pair: energy gained on contact (kcal/mol) | closest contact
CC(=C=O)CCl with N-methylacetamide, CNC(C)=O: 5.4 | H···O 2.51 Å